Bond dissociation enthalpies, calculated (gas phase, 298.15 K, ±2 kJ/mol):

**C#CCC=CCNC(C)=O**

bond: radicals formed, bond dissociation enthalpy (kJ/mol)
C-C: [C]#C + [CH2]C=CCNC(C)=O, 461.4
C-C: C#C[CH2] + [CH]=CCNC(C)=O, 375.2
C-C: [CH]=CCC#C + [CH2]NC(C)=O, 398.2
C-N: C#CCC=C[CH2] + CC([NH])=O, 338.5
C-N: C#CCC=CC[NH] + C[C]=O, 404.8
C-C: C#CCC=CCN[C]=O + [CH3], 368.3
C-H: [C]#CCC=CCNC(C)=O + [H], 558.5
C-H: C#C[CH]C=CCNC(C)=O + [H], 329.9
C-H: C#CC[C]=CCNC(C)=O + [H], 460.0
C-H: C#CCC=[C]CNC(C)=O + [H], 459.5
C-H: C#CCC=C[CH]NC(C)=O + [H], 334.9
N-H: C#CCC=CC[N]C(C)=O + [H], 453.2
C-H: C#CCC=CCNC([CH2])=O + [H], 412.2

**COC(=S)C[Si](C)(C)C**

C-O: [CH3] + C[Si](C)(C)CC([O])=S, 261.6
C-O: C[O] + C[Si](C)(C)C[C]=S, 395.1
C-C: CO[C]=S + [CH2][Si](C)(C)C, 382.5
C-Si: [CH2]C(=S)OC + C[Si](C)C, 351.8
C-Si: COC(=S)C[Si](C)C + [CH3], 386.8
C-H: [CH2]OC(=S)C[Si](C)(C)C + [H], 415.6
C-H: COC(=S)[CH][Si](C)(C)C + [H], 381.2
C-H: [CH2][Si](C)(C)CC(=S)OC + [H], 424.6

**CC(C)(C)c1cccnc1O**

C-C: [CH3] + C[C](C)c1cccnc1O, 323.2
C-C: C[C](C)C + Oc1[c]cccn1, 418.3
C-O: CC(C)(C)c1[c]nccc1 + [OH], 470.6
C-H: [CH2]C(C)(C)c1cccnc1O + [H], 427.7
C-H: CC(C)(C)c1[c]ccnc1O + [H], 464.4
C-H: CC(C)(C)c1c[c]cnc1O + [H], 478.4
C-H: CC(C)(C)c1cc[c]nc1O + [H], 455.5
O-H: CC(C)(C)c1cccnc1[O] + [H], 397.1

**CC(C)c1cc(CF)[nH]n1**

C-C: [CH3] + C[CH]c1cc(CF)[nH]n1, 329.1
C-C: C[CH]C + FCc1c[c]n[nH]1, 447.3
C-C: CC(C)c1c[c][nH]n1 + [CH2]F, 458.7
C-F: [CH2]c1cc(C(C)C)n[nH]1 + [F], 409.4
C-H: [CH2]C(C)c1cc(CF)[nH]n1 + [H], 424.6
C-H: C[C](C)c1cc(CF)[nH]n1 + [H], 363.3
C-H: CC(C)c1[c]c(CF)[nH]n1 + [H], 502.5
C-H: CC(C)c1cc([CH]F)[nH]n1 + [H], 368.1
N-H: CC(C)C1=N[N]C(CF)=C1 + [H], 431.0

**CC(=O)OCSCCN**

C-C: [CH3] + NCCSCO[C]=O, 394.2
C-O: C[C]=O + NCCSC[O], 404.4
C-O: CC([O])=O + [CH2]SCCN, 340.2
C-S: [CH2]OC(C)=O + NCC[S], 305.4
C-S: CC(=O)OC[S] + [CH2]CN, 314.5
C-C: [CH2]SCOC(C)=O + [CH2]N, 322.5
C-N: [CH2]CSCOC(C)=O + [NH2], 362.2
C-H: [CH2]C(=O)OCSCCN + [H], 412.1
C-H: CC(=O)O[CH]SCCN + [H], 400.1
C-H: CC(=O)OCS[CH]CN + [H], 396.1
C-H: CC(=O)OCSC[CH]N + [H], 370.3
N-H: CC(=O)OCSCC[NH] + [H], 420.8

**COC(C)(OC)C1CO1**

C-O: [CH3] + COC(C)([O])C1CO1, 348.4
C-O: C[O] + CO[C](C)C1CO1, 368.1
C-C: CO[C](OC)C1CO1 + [CH3], 365.3
C-C: CO[C](C)OC + [CH]1CO1, 386.8
C-H: [CH2]OC(C)(OC)C1CO1 + [H], 403.3
C-H: [CH2]C(OC)(OC)C1CO1 + [H], 432.1
C-H: COC(C)(OC)[C]1CO1 + [H], 433.9
C-H: COC(C)(OC)C1[CH]O1 + [H], 435.4

**C=CC(OC=N)Oc1ccccc1**

C-C: [CH]=C + N=CO[CH]Oc1ccccc1, 420.8
C-O: C=C[CH]Oc1ccccc1 + N=C[O], 285.4
C-O: C=CC([O])Oc1ccccc1 + [CH]=N, 406.0
C-O: C=C[CH]OC=N + [O]c1ccccc1, 229.6
C-O: C=CC([O])OC=N + [c]1ccccc1, 423.4
C-H: [CH]=CC(OC=N)Oc1ccccc1 + [H], 469.7
C-H: C=[C]C(OC=N)Oc1ccccc1 + [H], 467.7
C-H: C=C[C](OC=N)Oc1ccccc1 + [H], 366.6
C-H: C=CC(O[C]=N)Oc1ccccc1 + [H], 421.3
N-H: C=CC(OC=[N])Oc1ccccc1 + [H], 413.5
C-H: C=CC(OC=N)Oc1[c]cccc1 + [H], 480.1
C-H: C=CC(OC=N)Oc1c[c]ccc1 + [H], 471.4
C-H: C=CC(OC=N)Oc1cc[c]cc1 + [H], 475.6